**Conformers (calculated, gas phase, atoms numbered as in the SMILES, hydrogens last, machine-learned potential, ±0.4 kJ/mol)**

CCC[C@](C)(SC)[C@H]1CCC[C@]1(OC)OCc1ccccc1

conformer	shape	ΔE (kJ/mol)
1	C1-C2-C3-C4 178°; C2-C3-C4-C5 57°; C3-C4-S6-C7 -60°; C3-C4-C8-C9 167°; C11-C12-O13-C14 -55°	0.00
2	C1-C2-C3-C4 173°; C2-C3-C4-C5 50°; C3-C4-S6-C7 -166°; C3-C4-C8-C9 -72°; C11-C12-O13-C14 -50°	25.57
3	C1-C2-C3-C4 172°; C2-C3-C4-C5 -69°; C3-C4-S6-C7 143°; C3-C4-C8-C9 63°; C11-C12-O13-C14 -60°	25.73
4	C1-C2-C3-C4 174°; C2-C3-C4-C5 38°; C3-C4-S6-C7 157°; C3-C4-C8-C9 162°; C11-C12-O13-C14 -41°	32.67
5	C1-C2-C3-C4 179°; C2-C3-C4-C5 63°; C3-C4-S6-C7 95°; C3-C4-C8-C9 69°; C11-C12-O13-C14 -164°	33.64

CCC[C@](C)(SC)[C@H]1CCC[C@@]1(OC)OCc1ccccc1

conformer	shape	ΔE (kJ/mol)
1	C1-C2-C3-C4 173°; C2-C3-C4-C5 -47°; C3-C4-S6-C7 -62°; C3-C4-C8-C9 162°; C11-C12-O13-C14 176°	0.00
2	C1-C2-C3-C4 -96°; C2-C3-C4-C5 46°; C3-C4-S6-C7 154°; C3-C4-C8-C9 170°; C11-C12-O13-C14 -174°	0.84
3	C1-C2-C3-C4 172°; C2-C3-C4-C5 46°; C3-C4-S6-C7 152°; C3-C4-C8-C9 177°; C11-C12-O13-C14 -59°	1.26
4	C1-C2-C3-C4 -92°; C2-C3-C4-C5 24°; C3-C4-S6-C7 52°; C3-C4-C8-C9 -72°; C11-C12-O13-C14 177°	5.20
5	C1-C2-C3-C4 169°; C2-C3-C4-C5 53°; C3-C4-S6-C7 -35°; C3-C4-C8-C9 67°; C11-C12-O13-C14 55°	6.18

OC[C@H]1CC[C@@H](c2ccc(F)cc2)C1

conformer	shape	ΔE (kJ/mol)
1	H15-O1-C2-C3 179°; O1-C2-C3-C4 -179°; C5-C6-C7-C8 -121°	0.00
2	H15-O1-C2-C3 -63°; O1-C2-C3-C4 -174°; C5-C6-C7-C8 -119°	0.39
3	H15-O1-C2-C3 -180°; O1-C2-C3-C4 64°; C5-C6-C7-C8 -131°	1.70
4	H15-O1-C2-C3 -62°; O1-C2-C3-C4 65°; C5-C6-C7-C8 -130°	1.76
5	H15-O1-C2-C3 64°; O1-C2-C3-C4 178°; C5-C6-C7-C8 -131°	1.85

COCCC(=O)SCB(O)O

conformer	shape	ΔE (kJ/mol)
1	C1-O2-C3-C4 -179°; O2-C3-C4-C5 -178°; C3-C4-C5-O6 64°; C4-C5-S7-C8 177°; C5-S7-C8-B9 58°	0.00
2	C1-O2-C3-C4 -180°; O2-C3-C4-C5 -177°; C3-C4-C5-O6 54°; C4-C5-S7-C8 179°; C5-S7-C8-B9 40°	12.49
3	C1-O2-C3-C4 76°; O2-C3-C4-C5 173°; C3-C4-C5-O6 -51°; C4-C5-S7-C8 -179°; C5-S7-C8-B9 -39°	17.39
4	C1-O2-C3-C4 174°; O2-C3-C4-C5 -61°; C3-C4-C5-O6 -58°; C4-C5-S7-C8 -91°; C5-S7-C8-B9 85°	43.00

CC(=O)N[C@H]1CNCO1

conformer	shape	ΔE (kJ/mol)
1	C1-C2-N4-C5 -167°; C2-N4-C5-C6 -49°; hydrogen bond N7-H···O3 2.13 Å	0.00
2	C1-C2-N4-C5 170°; C2-N4-C5-C6 76°	3.69
3	C1-C2-N4-C5 171°; C2-N4-C5-C6 68°	7.13
4	C1-C2-N4-C5 -15°; C2-N4-C5-C6 175°	10.28
5	C1-C2-N4-C5 -170°; C2-N4-C5-C6 -60°	10.33

19
CC(=O)N[C@H]1CNCO1 conformer 1, 0.00 kJ/mol
C 0.5318 -1.9960 -2.1512
C -0.0027 -0.9675 -1.1857
O -1.1684 -0.9693 -0.8298
N 0.9100 -0.0515 -0.7518
C 0.7054 0.8480 0.3613
C -0.6286 1.6254 0.3518
N -1.4629 0.9491 1.3372
C -0.4969 0.5155 2.3040
O 0.6974 0.1392 1.5854
H -0.2267 -2.1987 -2.9011
H 0.7176 -2.9163 -1.5993
H 1.4551 -1.6849 -2.6348
H 1.8659 -0.2212 -1.0080
H 1.5574 1.5286 0.3447
H -1.1003 1.6403 -0.6247
H -0.4382 2.6478 0.6789
H -1.8309 0.1246 0.8745
H -0.8380 -0.3482 2.8669
H -0.2470 1.3351 2.9814

19
CC(=O)N[C@H]1CNCO1 conformer 2, 3.69 kJ/mol
C -2.0124 -1.4035 1.8895
C -1.2101 -1.2501 0.6220
O -1.4921 -1.8442 -0.4055
N -0.1510 -0.3994 0.6820
C 0.8124 -0.3399 -0.4081
C 0.2665 0.4303 -1.6113
N 0.6073 1.8181 -1.3015
C 1.8948 1.6806 -0.6828
O 1.9026 0.4280 0.0463
H -1.8574 -2.4098 2.2742
H -3.0666 -1.2976 1.6488
H -1.7380 -0.6821 2.6558
H 0.1777 -0.0676 1.5720
H 1.1405 -1.3471 -0.6622
H 0.7983 0.1237 -2.5122
H -0.7980 0.2823 -1.7528
H -0.0537 2.1663 -0.6175
H 2.1086 2.4892 0.0102
H 2.6706 1.6227 -1.4469

19
CC(=O)N[C@H]1CNCO1 conformer 3, 7.13 kJ/mol
C -3.0578 -0.6904 -0.2562
C -1.7649 -0.3294 0.4293
O -1.5844 -0.5047 1.6239
N -0.7944 0.2034 -0.3566
C 0.4055 0.7530 0.2532
C 1.2903 -0.3416 0.8959
N 2.6146 -0.1426 0.3015
C 2.2967 0.4257 -0.9759
O 1.1929 1.3259 -0.7642
H -2.9771 -0.6849 -1.3408
H -3.3661 -1.6752 0.0831
H -3.8216 0.0228 0.0485
H -1.0101 0.5247 -1.2841
H 0.1289 1.5316 0.9639
H 1.3206 -0.2726 1.9776
H 0.9040 -1.3208 0.6194
H 3.1207 0.5470 0.8428
H 1.9855 -0.3667 -1.6606
H 3.1169 0.9948 -1.4007

19
CC(=O)N[C@H]1CNCO1 conformer 4, 10.28 kJ/mol
C -0.7485 -2.1660 1.3922
C -0.1397 -0.9199 1.9803
O 0.3137 -0.8750 3.1058
N -0.1375 0.1996 1.1796
C -0.3854 0.1968 -0.2303
C -0.4294 1.6455 -0.7768
N 0.4967 1.6659 -1.9060
C 1.4188 0.6127 -1.5631
O 0.6383 -0.4393 -0.9917
H -1.7880 -1.9932 1.1150
H -0.2058 -2.4645 0.4968
H -0.6982 -2.9510 2.1380
H 0.3950 0.9626 1.5678
H -1.3003 -0.3557 -0.4269
H -0.0804 2.3367 -0.0083
H -1.4279 1.9475 -1.0772
H -0.0000 1.3906 -2.7438
H 2.1332 0.9852 -0.8240
H 1.9455 0.2214 -2.4274

CN(C)c1cccc(CCC#N)c1

conformer	shape	ΔE (kJ/mol)
1	C1-N2-C4-C5 -17°; C7-C8-C9-C10 93°; C8-C9-C10-C11 66°	0.00
2	C1-N2-C4-C5 -17°; C7-C8-C9-C10 -88°; C8-C9-C10-C11 -180°	2.06
3	C1-N2-C4-C5 -18°; C7-C8-C9-C10 89°; C8-C9-C10-C11 180°	2.16
4	C1-N2-C4-C5 19°; C7-C8-C9-C10 90°; C8-C9-C10-C11 -66°	4.02